Isomers, calculated (gas phase, 298.15 K)

C15H19F (±1.1 kJ/mol)

| isomer | enthalpy above the lowest of these (kJ/mol) |
| --- | --- |
| C=C[C@H](CF)C[C@@H](C=C)c1ccc(C)cc1 | 0.0 |
| C=C[C@H](CF)C[C@H](C=C)c1ccc(C)cc1 | 3.5 |

C10H12N4O2 (±3 kJ/mol)

| isomer | enthalpy above the lowest of these (kJ/mol) |
| --- | --- |
| COc1nc2c(C)c(NC(C)=O)ncc2[nH]1 | 0.0 |
| CC[C@](C)(CC#N)c1nncc(C(=O)O)n1 | 144.2 |
| N#C[C@H]1CCC[C@H](OC(=O)n2ccnn2)C1 | 150.3 |
| c1nc2[nH]ncc2cc1O[C@H]1CNCOC1 | 206.9 |
| NC(=O)[C@H]1C[C@H]2C[C@H]2[C@H]1Oc1cnncn1 | 216.9 |
| C#C[C@H]1CC[C@@H](C(=O)Nc2nnc[nH]2)CO1 | 263.1 |
| CCN(C)c1nc2ccc([N+](=O)[O-])cc2[nH]1 | 290.2 |
| C#COC(=O)c1cnc([C@H](C)N(C)C)nn1 | 470.9 |

C9H18N2O (±0.9 kJ/mol)

| isomer | enthalpy above the lowest of these (kJ/mol) |
| --- | --- |
| CCO[C@H]1C[C@@H]2CCNC[C@@H]2N1 | 0.0 |
| CCO[C@H]1C[C@H]2CCNC[C@H]2N1 | 1.3 |
| CCO[C@H]1C[C@H]2CCNC[C@@H]2N1 | 4.4 |
| CCO[C@H]1C[C@@H]2CCNC[C@H]2N1 | 12.2 |

C10H19NO3S (±1 kJ/mol)

| isomer | enthalpy above the lowest of these (kJ/mol) |
| --- | --- |
| CO[C@H]1SCCC[C@]2(NO)OCCC[C@@H]12 | 0.0 |
| CO[C@H]1SCCC[C@@]2(NO)OCCC[C@@H]12 | 3.8 |
| CO[C@H]1SCCC[C@@]2(NO)OCCC[C@H]12 | 7.8 |
| CO[C@H]1SCCC[C@]2(NO)OCCC[C@H]12 | 18.4 |